## Enthalpies of isomers of C12H15NO, computed (isolated molecules, 298.15 K, from a machine-learned potential, ±3 kJ/mol)

| isomer | ΔH relative to the lowest isomer listed (kJ/mol) |
| --- | --- |
| CC(=O)N1CC[C@H](c2ccccc2)C1 | 0 |
| O=CN1CC[C@H](Cc2ccccc2)C1 | 19 |
| N[C@H]1C[C@@H](c2ccccc2)CCC1=O | 19 |
| N[C@H]1CCC(=O)[C@H](c2ccccc2)C1 | 24 |
| N[C@H]1CC[C@H](Cc2ccccc2)C1=O | 29 |
| NC[C@H]1CC[C@H](c2ccccc2)C1=O | 38 |
| CC[C@H]1CC[C@H](c2ccncc2)C1=O | 41 |
| O=C[C@H]1CCN(Cc2ccccc2)C1 | 101 |